Conformers, computed (gas phase, atoms numbered as in the SMILES, hydrogens last, from a machine-learned potential, ±0.004 eV):

COC(=O)[C@H]1C[C@H](C(C)=O)OC1=O

| conformer | shape | ΔE (eV) |
| --- | --- | --- |
| 1 | C1-O2-C3-O4 -3°; O2-C3-C5-C6 155°; C6-C7-C8-C9 -139° | 0.000 |
| 2 | C1-O2-C3-O4 -3°; O2-C3-C5-C6 153°; C6-C7-C8-C9 -168° | 0.008 |
| 3 | C1-O2-C3-O4 1°; O2-C3-C5-C6 -62°; C6-C7-C8-C9 -102° | 0.035 |
| 4 | C1-O2-C3-O4 -4°; O2-C3-C5-C6 154°; C6-C7-C8-C9 94° | 0.036 |
| 5 | C1-O2-C3-O4 3°; O2-C3-C5-C6 -54°; C6-C7-C8-C9 -139° | 0.039 |

COC(=O)[C@H]1C[C@@H](C(C)=O)OC1=O

| conformer | shape | ΔE (eV) |
| --- | --- | --- |
| 1 | C1-O2-C3-O4 -2°; O2-C3-C5-C6 134°; C6-C7-C8-C9 132° | 0.000 |
| 2 | C1-O2-C3-O4 -3°; O2-C3-C5-C6 148°; C6-C7-C8-C9 92° | 0.016 |
| 3 | C1-O2-C3-O4 -1°; O2-C3-C5-C6 -67°; C6-C7-C8-C9 140° | 0.017 |
| 4 | C1-O2-C3-O4 3°; O2-C3-C5-C6 -54°; C6-C7-C8-C9 95° | 0.061 |
| 5 | C1-O2-C3-O4 -4°; O2-C3-C5-C6 -165°; C6-C7-C8-C9 -79° | 0.099 |

COC(=O)[C@H]1C[C@H](C(F)(F)F)C(=O)O1

| conformer | shape | ΔE (eV) |
| --- | --- | --- |
| 1 | C1-O2-C3-O4 1°; O2-C3-C5-C6 99°; C6-C7-C8-F9 176° | 0.000 |
| 2 | C1-O2-C3-O4 2°; O2-C3-C5-C6 -82°; C6-C7-C8-F9 -63° | 0.021 |
| 3 | C1-O2-C3-O4 1°; O2-C3-C5-C6 98°; C6-C7-C8-F9 63° | 0.068 |